Computed proton affinities (gas phase, 298.15 K, machine-learned potential, ±0.5 kcal/mol)

**O=C(O)CC(=O)NCBr**

| ion formed | atom | proton affinity (kcal/mol) |
| --- | --- | --- |
| O=C(O)CC(=[OH+])NCBr | O | 208.4 |

**CC(=O)NC=C=CCl**

| ion formed | atom | proton affinity (kcal/mol) |
| --- | --- | --- |
| CC(=[OH+])NC=C=CCl | O | 207.8 |

**CP(C)c1nccnc1C(=O)Nc1ccnnn1**

| ion formed | atom | proton affinity (kcal/mol) |
| --- | --- | --- |
| C[PH+](C)c1nccnc1C(=O)Nc1ccnnn1 | P | 228.3 |
| CP(C)c1nccnc1C(=O)Nc1cc[nH+]nn1 | N | 221.0 |
| CP(C)c1nccnc1C(=O)Nc1ccnn[nH+]1 | N | 220.9 |
| CP(C)c1nccnc1C(=O)Nc1ccn[nH+]n1 | N | 219.6 |
| CP(C)c1nccnc1C(=[OH+])Nc1ccnnn1 | O | 212.8 |
| CP(C)c1[nH+]ccnc1C(=O)Nc1ccnnn1 | N | 212.7 |
| CP(C)c1ncc[nH+]c1C(=O)Nc1ccnnn1 | N | 211.3 |

**O=C1NC(C2CO2)C1Cl**

| ion formed | atom | proton affinity (kcal/mol) |
| --- | --- | --- |
| [OH+]=C1NC(C2CO2)C1Cl | O | 201.4 |
| O=C1NC(C2C[OH+]2)C1Cl | O | 186.2 |

**COc1cocc1C(F)(F)F**

| ion formed | atom | proton affinity (kcal/mol) |
| --- | --- | --- |
| C[OH+]c1cocc1C(F)(F)F | O | 177.7 |

**CON(c1c(N)cc(CSc2ccoc2)nc1O)C(F)(F)C(F)F**

| ion formed | atom | proton affinity (kcal/mol) |
| --- | --- | --- |
| CON(c1c(N)cc(CSc2ccoc2)[nH+]c1O)C(F)(F)C(F)F | N | 236.4 |
| CON(c1c([NH3+])cc(CSc2ccoc2)nc1O)C(F)(F)C(F)F | N | 211.1 |
| CO[NH+](c1c(N)cc(CSc2ccoc2)nc1O)C(F)(F)C(F)F | N | 204.8 |
| CON(c1c(N)cc(CSc2ccoc2)nc1[OH2+])C(F)(F)C(F)F | O | 194.8 |